Computed conformers (isolated molecules, atoms numbered as in the SMILES, hydrogens last, from a machine-learned potential, ±0.1 kcal/mol):

C[C@@H](CCO)OC(=O)CCO

{"conformer": "1", "shape": "C1-C2-C3-C4 -62°; C2-C3-C4-O5 -57°; C3-C4-O5-H20 -178°; C1-C2-O6-C7 81°; C2-O6-C7-O8 1°; hydrogen bond O11-H···O8 2.11 Å", "energy_above_the_lowest_kcal_per_mol": 0.00}
{"conformer": "2", "shape": "C1-C2-C3-C4 -64°; C2-C3-C4-O5 -56°; C3-C4-O5-H20 -65°; C1-C2-O6-C7 82°; C2-O6-C7-O8 2°; hydrogen bond O11-H···O8 2.11 Å", "energy_above_the_lowest_kcal_per_mol": 0.36}
{"conformer": "3", "shape": "C1-C2-C3-C4 60°; C2-C3-C4-O5 -77°; C3-C4-O5-H20 -178°; C1-C2-O6-C7 154°; C2-O6-C7-O8 1°; hydrogen bond O11-H···O8 2.12 Å", "energy_above_the_lowest_kcal_per_mol": 0.77}
{"conformer": "4", "shape": "C1-C2-C3-C4 -76°; C2-C3-C4-O5 70°; C3-C4-O5-H20 176°; C1-C2-O6-C7 84°; C2-O6-C7-O8 1°; hydrogen bond O11-H···O8 2.13 Å", "energy_above_the_lowest_kcal_per_mol": 0.79}
{"conformer": "5", "shape": "C1-C2-C3-C4 59°; C2-C3-C4-O5 179°; C3-C4-O5-H20 -178°; C1-C2-O6-C7 81°; C2-O6-C7-O8 -1°; hydrogen bond O11-H···O8 2.12 Å", "energy_above_the_lowest_kcal_per_mol": 0.96}

CC#C/C(=C/c1ccc(N)cc1)C1CC1

{"conformer": "1", "shape": "C4-C5-C6-C7 -37°; C8-C9-N10-H22 -26°; C3-C4-C13-C14 19°", "energy_above_the_lowest_kcal_per_mol": 0.00}
{"conformer": "2", "shape": "C4-C5-C6-C7 -28°; C8-C9-N10-H22 27°; C3-C4-C13-C14 128°", "energy_above_the_lowest_kcal_per_mol": 1.56}
{"conformer": "3", "shape": "C4-C5-C6-C7 152°; C8-C9-N10-H22 -27°; C3-C4-C13-C14 130°", "energy_above_the_lowest_kcal_per_mol": 1.58}

CSc1cccc(-c2ccc(C(F)(F)F)cc2)c1

{"conformer": "1", "shape": "C1-S2-C3-C4 -180°; C6-C7-C8-C9 39°; C10-C11-C12-F13 -134°", "energy_above_the_lowest_kcal_per_mol": 0.00}
{"conformer": "2", "shape": "C1-S2-C3-C4 1°; C6-C7-C8-C9 -141°; C10-C11-C12-F13 -36°", "energy_above_the_lowest_kcal_per_mol": 0.05}
{"conformer": "3", "shape": "C1-S2-C3-C4 55°; C6-C7-C8-C9 143°; C10-C11-C12-F13 81°", "energy_above_the_lowest_kcal_per_mol": 1.06}
{"conformer": "4", "shape": "C1-S2-C3-C4 121°; C6-C7-C8-C9 140°; C10-C11-C12-F13 80°", "energy_above_the_lowest_kcal_per_mol": 1.12}